# Dissociation curves (computed, gas phase, molecules kept rigid in the shapes that they have in contact, zero with the same shapes far apart, ±0.1 kcal/mol)

## c1cc[nH]c1 and FF, C···F

distance (Å): energy (kcal/mol)
2.47: -0.6
2.67: -1.5
2.87: -1.7
3.07: -1.6
3.27: -1.4
3.57: -1.0
3.87: -0.7
4.37: -0.4
4.87: -0.2
5.87: -0.1
6.87: 0.0
8.87: 0.0

## CC#N and Cc1ccccc1, C···C

2.98: -2.2
3.18: -3.9
3.38: -4.3
3.58: -4.0
3.78: -3.6
4.08: -2.8
4.38: -2.2
4.88: -1.4
5.38: -0.9
6.38: -0.4
7.38: -0.2
9.38: -0.1

## C[N+](C)(C)C and N#N, C···N

3.38: -1.6
3.58: -2.3
3.78: -2.4
3.98: -2.3
4.18: -2.1
4.48: -1.8
4.78: -1.4
5.28: -1.0
5.78: -0.8
6.78: -0.4
7.78: -0.3
9.78: -0.1

## [SiH3]/C=C/C1CC1 and C1CO1, Si···O

2.60: -2.1
2.80: -3.8
3.00: -4.2
3.20: -4.0
3.40: -3.5
3.70: -2.7
4.00: -2.0
4.50: -1.2
5.00: -0.8
6.00: -0.3
7.00: -0.2
9.00: -0.1

## C=C(O)CCl and C, H···C

2.06: -0.4
2.26: -1.5
2.46: -1.7
2.66: -1.6
2.86: -1.4
3.16: -1.0
3.46: -0.7
3.96: -0.4
4.46: -0.2
5.46: -0.1
6.46: 0.0
8.46: 0.0

## c1ccccc1 and [SiH4], C···Si

3.24: -1.1
3.44: -2.1
3.64: -2.3
3.84: -2.1
4.04: -1.9
4.34: -1.4
4.64: -1.0
5.14: -0.6
5.64: -0.3
6.64: -0.1
7.64: -0.1
9.64: 0.0